# Calculated conformers (isolated molecules, atoms numbered as in the SMILES, hydrogens last, from a machine-learned potential, ±0.4 kJ/mol)

## C=C[C@@H](N/C=C/C(F)(F)F)S(C)(=O)=O

conformer: shape | relative energy (kJ/mol)
- 1: C1-C2-C3-N4 9°; C2-C3-N4-C5 -141°; C3-N4-C5-C6 10°; C5-C6-C7-F8 -119°; C2-C3-S11-C12 169° | 0.00
- 2: C1-C2-C3-N4 129°; C2-C3-N4-C5 -75°; C3-N4-C5-C6 -11°; C5-C6-C7-F8 -124°; C2-C3-S11-C12 170° | 1.59
- 3: C1-C2-C3-N4 -14°; C2-C3-N4-C5 -67°; C3-N4-C5-C6 -153°; C5-C6-C7-F8 -4°; C2-C3-S11-C12 -56°; hydrogen bond N4-H···O13 2.27 Å | 4.53
- 4: C1-C2-C3-N4 143°; C2-C3-N4-C5 -54°; C3-N4-C5-C6 -155°; C5-C6-C7-F8 -4°; C2-C3-S11-C12 -51° | 4.64
- 5: C1-C2-C3-N4 124°; C2-C3-N4-C5 -77°; C3-N4-C5-C6 154°; C5-C6-C7-F8 124°; C2-C3-S11-C12 173° | 6.70

## C=C[C@@H](N/C=C\C(F)(F)F)S(C)(=O)=O

- 1: C1-C2-C3-N4 9°; C2-C3-N4-C5 -165°; C3-N4-C5-C6 -163°; C5-C6-C7-F8 111°; C2-C3-S11-C12 -70° | 0.00
- 2: C1-C2-C3-N4 2°; C2-C3-N4-C5 -84°; C3-N4-C5-C6 160°; C5-C6-C7-F8 108°; C2-C3-S11-C12 169° | 2.94
- 3: C1-C2-C3-N4 127°; C2-C3-N4-C5 -163°; C3-N4-C5-C6 -165°; C5-C6-C7-F8 131°; C2-C3-S11-C12 58° | 6.65
- 4: C1-C2-C3-N4 126°; C2-C3-N4-C5 -80°; C3-N4-C5-C6 159°; C5-C6-C7-F8 114°; C2-C3-S11-C12 174° | 8.13
- 5: C1-C2-C3-N4 19°; C2-C3-N4-C5 55°; C3-N4-C5-C6 159°; C5-C6-C7-F8 115°; C2-C3-S11-C12 -65° | 8.87

## C=C[C@@H](N/C=C\C(F)(F)F)[N+](=O)[O-]

- 1: C1-C2-C3-N4 14°; C2-C3-N4-C5 -165°; C3-N4-C5-C6 -161°; C5-C6-C7-F8 131°; C2-C3-N11-O12 -107° | 0.00
- 2: C1-C2-C3-N4 -117°; C2-C3-N4-C5 -166°; C3-N4-C5-C6 -159°; C5-C6-C7-F8 -111°; C2-C3-N11-O12 87° | 2.87
- 3: C1-C2-C3-N4 134°; C2-C3-N4-C5 -170°; C3-N4-C5-C6 -161°; C5-C6-C7-F8 -108°; C2-C3-N11-O12 -85° | 3.69
- 4: C1-C2-C3-N4 26°; C2-C3-N4-C5 57°; C3-N4-C5-C6 164°; C5-C6-C7-F8 -127°; C2-C3-N11-O12 125° | 10.33

## C=C[C@@H](N/C=C/C(F)(F)F)c1ccc(C#N)cc1

- 1: C1-C2-C3-N4 118°; C2-C3-N4-C5 -165°; C3-N4-C5-C6 -15°; C5-C6-C7-F8 119°; C2-C3-C11-C12 84° | 0.00
- 2: C1-C2-C3-N4 -6°; C2-C3-N4-C5 -82°; C3-N4-C5-C6 15°; C5-C6-C7-F8 1°; C2-C3-C11-C12 134° | 2.14
- 3: C1-C2-C3-N4 132°; C2-C3-N4-C5 -78°; C3-N4-C5-C6 13°; C5-C6-C7-F8 124°; C2-C3-C11-C12 109° | 5.82
- 4: C1-C2-C3-N4 120°; C2-C3-N4-C5 63°; C3-N4-C5-C6 17°; C5-C6-C7-F8 123°; C2-C3-C11-C12 -159° | 9.43

## C=C[C@@H](N/C=C\C(F)(F)F)c1ccc(N)cc1

- 1: C1-C2-C3-N4 121°; C2-C3-N4-C5 -59°; C3-N4-C5-C6 -159°; C5-C6-C7-F8 124°; C2-C3-C11-C12 -74° | 0.00
- 2: C1-C2-C3-N4 117°; C2-C3-N4-C5 179°; C3-N4-C5-C6 159°; C5-C6-C7-F8 9°; C2-C3-C11-C12 -77° | 0.15
- 3: C1-C2-C3-N4 -11°; C2-C3-N4-C5 176°; C3-N4-C5-C6 158°; C5-C6-C7-F8 -10°; C2-C3-C11-C12 -67° | 0.51
- 4: C1-C2-C3-N4 -5°; C2-C3-N4-C5 79°; C3-N4-C5-C6 -160°; C5-C6-C7-F8 -115°; C2-C3-C11-C12 161° | 1.04
- 5: C1-C2-C3-N4 7°; C2-C3-N4-C5 -168°; C3-N4-C5-C6 -154°; C5-C6-C7-F8 138°; C2-C3-C11-C12 116° | 2.44

## C=C[C@@H](N/C=C/C(F)F)B(O)O

- 1: C1-C2-C3-N4 -17°; C2-C3-N4-C5 -168°; C3-N4-C5-C6 -13°; C5-C6-C7-F8 117°; C2-C3-B10-O11 80° | 0.00
- 2: C1-C2-C3-N4 132°; C2-C3-N4-C5 -56°; C3-N4-C5-C6 -151°; C5-C6-C7-F8 119°; C2-C3-B10-O11 88° | 9.35
- 3: C1-C2-C3-N4 128°; C2-C3-N4-C5 -179°; C3-N4-C5-C6 -6°; C5-C6-C7-F8 119°; C2-C3-B10-O11 -75° | 19.02
- 4: C1-C2-C3-N4 -63°; C2-C3-N4-C5 180°; C3-N4-C5-C6 12°; C5-C6-C7-F8 60°; C2-C3-B10-O11 95° | 35.38